**Computed bonds broken and formed (isolated molecules, 298.15 K, bond dissociation enthalpies in kJ/mol, ±2 kJ/mol)**

COCS(=O)(=O)NCBr + F (hydrogen fluoride) -> COCS(=O)(=O)NCF + Br (hydrogen bromide)
Broken: C-Br in COCS(=O)(=O)NCBr 269.6, F-H in F (hydrogen fluoride) 570.3
Formed: C-F in COCS(=O)(=O)NCF 470.1, Br-H in Br (hydrogen bromide) 364.7
ΔH = 839.9 - 834.8 = 5.1 kJ/mol

COCS(=O)(=O)NCC(F)(F)F + OO (hydrogen peroxide) -> COCS(=O)(=O)O + ONCC(F)(F)F
Broken: S-N in COCS(=O)(=O)NCC(F)(F)F 304.1, O-O in OO (hydrogen peroxide) 209.5
Formed: S-O in COCS(=O)(=O)O 370.6, N-O in ONCC(F)(F)F 262.6
ΔH = 513.6 - 633.2 = -119.6 kJ/mol

COCS(=O)(=O)NCCN + OO (hydrogen peroxide) -> NO (hydroxylamine) + COCS(=O)(=O)NCCO
Broken: N-C in COCS(=O)(=O)NCCN 366.6, O-O in OO (hydrogen peroxide) 209.5
Formed: N-O in NO (hydroxylamine) 265.9, C-O in COCS(=O)(=O)NCCO 405.6
ΔH = 576.1 - 671.5 = -95.4 kJ/mol

COCS(=O)(=O)NCCO + OO (hydrogen peroxide) -> OCO + COCS(=O)(=O)NCO
Broken: C-C in COCS(=O)(=O)NCCO 353.3, O-O in OO (hydrogen peroxide) 209.5
Formed: C-O in OCO 412.8, C-O in COCS(=O)(=O)NCO 398.0
ΔH = 562.8 - 810.8 = -248.0 kJ/mol